# Calculated electron affinities of radicals (isolated molecules, 298.15 K, ±1.9 kJ/mol)

{"radical": "COc1ccc([CH]S(C)(=O)=O)cc1", "anion": "COc1ccc([CH-]S(C)(=O)=O)cc1", "electron_affinity_kj_per_mol": 203.4}
{"radical": "[CH2]S(=O)(=O)Cc1ccc(OC)cc1", "anion": "[CH2-]S(=O)(=O)Cc1ccc(OC)cc1", "electron_affinity_kj_per_mol": 223.7}
{"radical": "[CH2]S(=O)(=O)CB(O)O", "anion": "[CH2-]S(=O)(=O)CB(O)O", "electron_affinity_kj_per_mol": 240.4}
{"radical": "CS(=O)(=O)[CH]B(O)O", "anion": "CS(=O)(=O)[CH-]B(O)O", "electron_affinity_kj_per_mol": 279.9}
{"radical": "CS(=O)(=O)CB([O])O", "anion": "CS(=O)(=O)CB([O-])O", "electron_affinity_kj_per_mol": 348.2}